# Bond lengths and angles (calculated, gas phase, atoms numbered as in the SMILES, hydrogens last)

## N[C@@H]1[C@@H](C(=O)OC2CCCCC2)[C@@H](C(=O)O)CC1(F)F

bond: length (Å)
- N1-C2: 1.454
- C2-C3: 1.537
- C3-C4: 1.515
- C4=O5: 1.205
- C4-O6: 1.336
- O6-C7: 1.448
- C7-C8: 1.517
- C8-C9: 1.527
- C9-C10: 1.525
- C10-C11: 1.525
- C11-C12: 1.527
- C3-C13: 1.532
- C13-C14: 1.503
- C14=O15: 1.204
- C14-O16: 1.345
- C13-C17: 1.536
- C17-C18: 1.527
- C18-F19: 1.361
- C18-F20: 1.365
- C18-C2: 1.532
- C12-C7: 1.513

angle: value (degrees)
- N1-C2-C3: 108.6
- N1-C2-C18: 108.6
- C3-C2-C18: 101.9
- C2-C3-C4: 111.0
- C2-C3-C13: 102.3
- C4-C3-C13: 111.5
- C3-C4-O5: 124.4
- C3-C4-O6: 110.7
- O5-C4-O6: 124.9
- C4-O6-C7: 116.2
- O6-C7-C8: 109.9
- O6-C7-C12: 106.9
- C8-C7-C12: 111.9
- C7-C8-C9: 110.1

## N[C@@H]1[C@@H](C(=O)OC2CCCCC2)[C@H](C(=O)O)CC1(F)F

bond: length (Å)
- N1-C2: 1.440
- C2-C3: 1.532
- C3-C4: 1.507
- C4=O5: 1.208
- C4-O6: 1.330
- O6-C7: 1.447
- C7-C8: 1.517
- C8-C9: 1.526
- C9-C10: 1.525
- C10-C11: 1.525
- C11-C12: 1.527
- C3-C13: 1.529
- C13-C14: 1.502
- C14=O15: 1.202
- C14-O16: 1.348
- C13-C17: 1.549
- C17-C18: 1.519
- C18-F19: 1.368
- C18-F20: 1.358
- C18-C2: 1.527
- C12-C7: 1.514

angle: value (degrees)
- N1-C2-C3: 114.0
- N1-C2-C18: 117.5
- C3-C2-C18: 101.1
- C2-C3-C4: 111.2
- C2-C3-C13: 102.4
- C4-C3-C13: 112.8
- C3-C4-O5: 123.2
- C3-C4-O6: 111.7
- O5-C4-O6: 125.1
- C4-O6-C7: 116.3
- O6-C7-C8: 109.9
- O6-C7-C12: 106.6
- C8-C7-C12: 111.9
- C7-C8-C9: 110.1

## N[C@@H]1[C@H](C(=O)OC2CCCCC2)[C@H](C(=O)O)CC1(F)F

bond: length (Å)
- N1-C2: 1.446
- C2-C3: 1.534
- C3-C4: 1.508
- C4=O5: 1.205
- C4-O6: 1.334
- O6-C7: 1.448
- C7-C8: 1.514
- C8-C9: 1.527
- C9-C10: 1.525
- C10-C11: 1.525
- C11-C12: 1.526
- C3-C13: 1.556
- C13-C14: 1.515
- C14=O15: 1.206
- C14-O16: 1.338
- C13-C17: 1.548
- C17-C18: 1.515
- C18-F19: 1.355
- C18-F20: 1.370
- C18-C2: 1.526
- C12-C7: 1.517

angle: value (degrees)
- N1-C2-C3: 111.0
- N1-C2-C18: 114.8
- C3-C2-C18: 99.9
- C2-C3-C4: 112.3
- C2-C3-C13: 106.0
- C4-C3-C13: 116.5
- C3-C4-O5: 125.1
- C3-C4-O6: 109.9
- O5-C4-O6: 125.0
- C4-O6-C7: 116.3
- O6-C7-C8: 106.7
- O6-C7-C12: 109.7
- C8-C7-C12: 111.9
- C7-C8-C9: 110.1

## CC(=O)CCCCc1ccc(C#N)cc1

bond: length (Å)
- C1-C2: 1.506
- C2=O3: 1.213
- C2-C4: 1.514
- C4-C5: 1.519
- C5-C6: 1.524
- C6-C7: 1.524
- C7-C8: 1.511
- C8:C9: 1.396
- C9:C10: 1.389
- C10:C11: 1.394
- C11-C12: 1.434
- C12#N13: 1.158
- C11:C14: 1.396
- C14:C15: 1.385
- C15:C8: 1.397

angle: value (degrees)
- C1-C2-O3: 121.6
- C1-C2-C4: 116.3
- O3-C2-C4: 122.1
- C2-C4-C5: 113.9
- C4-C5-C6: 112.5
- C5-C6-C7: 113.3
- C6-C7-C8: 115.9
- C7-C8-C9: 122.5
- C7-C8-C15: 119.0
- C9-C8-C15: 118.5
- C8-C9-C10: 120.7
- C9-C10-C11: 120.0
- C10-C11-C12: 120.2
- C10-C11-C14: 119.9

## CCO[C@@H]1CC[C@@H](N)[C@@H]2C[C@H](Cc3ccccc3)CC[C@@H]21

bond: length (Å)
- C1-C2: 1.517
- C2-O3: 1.417
- O3-C4: 1.428
- C4-C5: 1.524
- C5-C6: 1.524
- C6-C7: 1.525
- C7-N8: 1.468
- C7-C9: 1.531
- C9-C10: 1.528
- C10-C11: 1.526
- C11-C12: 1.532
- C12-C13: 1.504
- C13:C14: 1.394
- C14:C15: 1.392
- C15:C16: 1.390
- C16:C17: 1.392
- C17:C18: 1.389
- C11-C19: 1.526
- C19-C20: 1.527
- C20-C21: 1.532
- C21-C4: 1.529
- C21-C9: 1.536
- C18:C13: 1.397

angle: value (degrees)
- C1-C2-O3: 111.8
- C2-O3-C4: 113.4
- O3-C4-C5: 110.1
- O3-C4-C21: 110.8
- C5-C4-C21: 110.7
- C4-C5-C6: 110.7
- C5-C6-C7: 111.7
- C6-C7-N8: 108.9
- C6-C7-C9: 111.6
- N8-C7-C9: 108.9
- C7-C9-C10: 112.3
- C7-C9-C21: 112.0
- C10-C9-C21: 112.5
- C9-C10-C11: 111.1

## CCO[C@@H]1CC[C@@H](N)[C@@H]2C[C@H](Cc3ccccc3)CC[C@H]21

bond: length (Å)
- C1-C2: 1.509
- C2-O3: 1.414
- O3-C4: 1.419
- C4-C5: 1.521
- C5-C6: 1.521
- C6-C7: 1.521
- C7-N8: 1.461
- C7-C9: 1.536
- C9-C10: 1.527
- C10-C11: 1.526
- C11-C12: 1.532
- C12-C13: 1.504
- C13:C14: 1.396
- C14:C15: 1.390
- C15:C16: 1.391
- C16:C17: 1.390
- C17:C18: 1.392
- C11-C19: 1.524
- C19-C20: 1.522
- C20-C21: 1.525
- C21-C4: 1.522
- C21-C9: 1.535
- C18:C13: 1.394

angle: value (degrees)
- C1-C2-O3: 108.1
- C2-O3-C4: 113.6
- O3-C4-C5: 111.2
- O3-C4-C21: 107.9
- C5-C4-C21: 111.0
- C4-C5-C6: 111.2
- C5-C6-C7: 111.8
- C6-C7-N8: 108.3
- C6-C7-C9: 110.3
- N8-C7-C9: 115.3
- C7-C9-C10: 112.2
- C7-C9-C21: 111.5
- C10-C9-C21: 110.0
- C9-C10-C11: 113.1